Computed reaction enthalpies from bond strengths (isolated molecules, 298.15 K, bond dissociation enthalpies in kJ/mol, ±2 kJ/mol)

C=CCOC(=O)C(O)OC(C)=O + Cl → CC(=O)Cl + C=CCOC(=O)C(O)O; broken C-O in C=CCOC(=O)C(O)OC(C)=O 414.4, Cl-H in Cl 431.1; formed C-Cl in CC(=O)Cl 352.4, O-H in C=CCOC(=O)C(O)O 444.5; ΔH 845.5 - 796.9 = 48.6 kJ/mol

C=CCOC(=O)C(O)S + CCl → C + C=CC(Cl)OC(=O)C(O)S; broken H-C in C=CCOC(=O)C(O)S 354.6, C-Cl in CCl 349.7; formed H-C in C 438.0, C-Cl in C=CC(Cl)OC(=O)C(O)S 286.2; ΔH 704.3 - 724.2 = -19.9 kJ/mol

C=CCOC(=O)C(O)S(C)(=O)=O + OO → CS(=O)(=O)C(O)C(=O)O + C=CCOO; broken C-O in C=CCOC(=O)C(O)S(C)(=O)=O 433.7, O-O in OO 209.5; formed C-O in CS(=O)(=O)C(O)C(=O)O 468.6, O-O in C=CCOO 186.7; ΔH 643.2 - 655.3 = -12.1 kJ/mol